**Computed tautomers (isolated molecules, 298.15 K, from a machine-learned potential, ±1.7 kJ/mol)**

| tautomer A | tautomer B | ΔH (A to B) (kJ/mol) | ΔG (A to B) (kJ/mol) |
| --- | --- | --- | --- |
| CC(=O)OCNS(=O)(=O)CBr | C=C(O)OCNS(=O)(=O)CBr | 110.7 | 114.4 |
| O=[N+]([O-])C=CC1CC1c1ccco1 | [O-][N+](O)=C=CC1CC1c1ccco1 | 164.5 | 160.5 |
| CCSc1nonc1O | CCSc1no[nH]c1=O | 29.4 | 28.7 |
| COC(=O)C(N)C1CC1 | COC(O)=C(N)C1CC1 | 106.4 | 106.2 |
| COC(=O)C(N)C1CC1 | COC(O)C(N)=C1CC1 | 130.0 | 129.5 |
| COC(=O)C(N)C1CC1 | COC(O)C(=N)C1CC1 | 73.5 | 75.0 |
| CN(CCO)C(=O)CC(C)(C)C | CN(CCO)C(O)=CC(C)(C)C | 110.0 | 110.0 |
| N#CCOCC=O | N#CCOC=CO | 25.0 | 24.0 |